Calculated conformers (gas phase, atoms numbered as in the SMILES, hydrogens last, ±0.4 kJ/mol):

CC(=O)CC(=O)/N=C/N

{"conformer": "1", "shape": "C1-C2-C4-C5 -72°; C2-C4-C5-O6 4°; C4-C5-N7-C8 164°; N7-C8-N9-H16 177°", "energy_above_the_lowest_kj_per_mol": 0.0}
{"conformer": "2", "shape": "C1-C2-C4-C5 -42°; C2-C4-C5-O6 113°; C4-C5-N7-C8 -165°; N7-C8-N9-H16 0°", "energy_above_the_lowest_kj_per_mol": 1.1}

CC(=O)CC(=O)/N=C\N

{"conformer": "1", "shape": "C1-C2-C4-C5 74°; C2-C4-C5-O6 -2°; C4-C5-N7-C8 -176°; N7-C8-N9-H16 0°; hydrogen bond N9-H···O6 1.89 Å", "energy_above_the_lowest_kj_per_mol": 0.0}
{"conformer": "2", "shape": "C1-C2-C4-C5 98°; C2-C4-C5-O6 130°; C4-C5-N7-C8 178°; N7-C8-N9-H16 0°; hydrogen bond N9-H···O6 1.88 Å", "energy_above_the_lowest_kj_per_mol": 0.2}
{"conformer": "3", "shape": "C1-C2-C4-C5 77°; C2-C4-C5-O6 -177°; C4-C5-N7-C8 176°; N7-C8-N9-H16 1°; hydrogen bond N9-H···O6 1.87 Å", "energy_above_the_lowest_kj_per_mol": 3.0}

CC(=O)CC(=O)/N=C\NC(C)=O

{"conformer": "1", "shape": "C1-C2-C4-C5 178°; C2-C4-C5-O6 -89°; C4-C5-N7-C8 -115°; N7-C8-N9-C10 178°; C8-N9-C10-C11 -176°; hydrogen bond N9-H···O3 2.12 Å", "energy_above_the_lowest_kj_per_mol": 0.0}
{"conformer": "2", "shape": "C1-C2-C4-C5 177°; C2-C4-C5-O6 -88°; C4-C5-N7-C8 -114°; N7-C8-N9-C10 177°; C8-N9-C10-C11 -176°; hydrogen bond N9-H···O3 2.14 Å", "energy_above_the_lowest_kj_per_mol": 0.1}
{"conformer": "3", "shape": "C1-C2-C4-C5 167°; C2-C4-C5-O6 104°; C4-C5-N7-C8 159°; N7-C8-N9-C10 -175°; C8-N9-C10-C11 180°; hydrogen bond N9-H···O6 1.91 Å", "energy_above_the_lowest_kj_per_mol": 1.0}
{"conformer": "4", "shape": "C1-C2-C4-C5 -163°; C2-C4-C5-O6 -106°; C4-C5-N7-C8 -164°; N7-C8-N9-C10 176°; C8-N9-C10-C11 -179°; hydrogen bond N9-H···O6 1.90 Å", "energy_above_the_lowest_kj_per_mol": 1.0}
{"conformer": "5", "shape": "C1-C2-C4-C5 -74°; C2-C4-C5-O6 1°; C4-C5-N7-C8 176°; N7-C8-N9-C10 -180°; C8-N9-C10-C11 -180°; hydrogen bond N9-H···O6 1.87 Å", "energy_above_the_lowest_kj_per_mol": 3.1}